## Enthalpies of homolysis of N#Cc1cc2cccc(Cc3ccccc3)c2[nH]1, computed (gas phase, 298.15 K, ±0.03 eV)

bond	radicals formed	enthalpy of homolysis (eV)
C-C	[C]#N + [c]1cc2cccc(Cc3ccccc3)c2[nH]1	6.068
C-C	N#Cc1cc2ccc[c]c2[nH]1 + [CH2]c1ccccc1	4.108
C-C	[CH2]c1cccc2cc(C#N)[nH]c12 + [c]1ccccc1	3.980
C-H	N#Cc1[c]c2cccc(Cc3ccccc3)c2[nH]1 + [H]	5.239
C-H	N#Cc1cc2[c]ccc(Cc3ccccc3)c2[nH]1 + [H]	4.932
C-H	N#Cc1cc2c[c]cc(Cc3ccccc3)c2[nH]1 + [H]	4.910
C-H	N#Cc1cc2cc[c]c(Cc3ccccc3)c2[nH]1 + [H]	4.903
C-H	N#Cc1cc2cccc([CH]c3ccccc3)c2[nH]1 + [H]	3.651
C-H	N#Cc1cc2cccc(Cc3[c]cccc3)c2[nH]1 + [H]	4.911
C-H	N#Cc1cc2cccc(Cc3c[c]ccc3)c2[nH]1 + [H]	4.887
C-H	N#Cc1cc2cccc(Cc3cc[c]cc3)c2[nH]1 + [H]	4.907
N-H	N#CC1=Cc2cccc(Cc3ccccc3)c2[N]1 + [H]	4.078